**Reaction thermochemistry (computed, isolated molecules, 298.15 K, from a machine-learned potential, ±3 kJ/mol)**

reaction: heat of reaction (kJ/mol) | Gibbs energy of reaction (kJ/mol)
- CC(=NO)c1cc(Cl)nc(C(=O)O)n1 + O → CC(=O)c1cc(Cl)nc(C(=O)O)n1 + NO: 55.8 | 49.2
- CC(O)(C#N)c1cc(Cl)nc(C(=O)O)n1 → CC(=O)c1cc(Cl)nc(C(=O)O)n1 + C#N: 38.5 | -11.0
- CC(O)c1cc(Cl)nc(C(=O)O)n1 → CC(=O)c1cc(Cl)nc(C(=O)O)n1 + [H][H]: 67.3 | 29.0
- CC(=O)c1nc(C(=O)O)nc(Cl)c1[N+](=O)[O-] + O → CC(=O)c1cc(Cl)nc(C(=O)O)n1 + O[N+](=O)[O-]: 63.4 | 56.7
- CC(O)(O)c1cc(Cl)nc(C(=O)O)n1 → CC(=O)c1cc(Cl)nc(C(=O)O)n1 + O: 23.0 | -26.8
- CN=C(C)c1cc(Cl)nc(C(=O)O)n1 + O → CC(=O)c1cc(Cl)nc(C(=O)O)n1 + CN: 17.0 | 12.7
- CC(=O)c1cc(Cl)nc(C)n1 + O=CO → CC(=O)c1cc(Cl)nc(C(=O)O)n1 + C: -3.9 | 8.0
- CNC(=O)c1nc(Cl)cc(C(C)=O)n1 + O → CC(=O)c1cc(Cl)nc(C(=O)O)n1 + CN: 46.3 | 44.5
- CCC(OC#N)C(Br)CBr → C=CC(CC)OC#N + BrBr: 116.5 | 66.8
- C=CC + CCCOC#N → C=CC(CC)OC#N + C: -21.4 | -12.8
- CCC(CCBr)OC#N → C=CC(CC)OC#N + Br: 75.4 | 29.5
- CCC(CCO)OC#N → C=CC(CC)OC#N + O: 43.1 | -3.7
- CCC(OC#N)C(C)Br → C=CC(CC)OC#N + Br: 78.3 | 32.3
- C=CC(OC#N)C(C)Cl + Cl → C=CC(CC)OC#N + ClCl: 117.6 | 114.0
- C=C + CCC(C)OC#N → C=CC(CC)OC#N + C: -12.0 | -9.1
- CCC(CC)OC#N → C=CC(CC)OC#N + [H][H]: 135.7 | 98.9
- CC(Cl)OCc1ccc(N)cc1 → C=COCc1ccc(N)cc1 + Cl: 79.1 | 32.7
- Nc1ccc(COCCBr)cc1 → C=COCc1ccc(N)cc1 + Br: 54.3 | 9.8
- Nc1ccc(COCCO)cc1 → C=COCc1ccc(N)cc1 + O: 27.2 | -20.1
- C=COC(Cl)c1ccc(N)cc1 + Cl → C=COCc1ccc(N)cc1 + ClCl: 130.9 | 126.7
- C=COCc1ccc(N)c([N+](=O)[O-])c1 + O → C=COCc1ccc(N)cc1 + O[N+](=O)[O-]: 135.8 | 128.7
- C=COC + Cc1ccc(N)cc1 → C=COCc1ccc(N)cc1 + C: -18.4 | -8.2
- C=COCc1ccc(N)cc1Cl + Cl → C=COCc1ccc(N)cc1 + ClCl: 125.4 | 122.3
- CC(Br)OCc1ccc(N)cc1 → C=COCc1ccc(N)cc1 + Br: 86.7 | 39.6